**Electron affinities of radicals, calculated (isolated molecules, 298.15 K, from a machine-learned potential, ±0.5 kcal/mol)**

| radical | anion | electron affinity (kcal/mol) |
| --- | --- | --- |
| C=C(CC[O])C(=O)C1(C(F)F)CCCC(F)(SC)C1 | C=C(CC[O-])C(=O)C1(C(F)F)CCCC(F)(SC)C1 | 67.4 |
| C=C(C[NH])c1n[nH]c(F)n1 | C=C(C[NH-])c1n[nH]c(F)n1 | 22.0 |
| C=C(CN)C1=N[N]C(F)=N1 | C=C(CN)c1n[n-]c(F)n1 | 81.9 |